# Calculated acidities (gas phase, 298.15 K, machine-learned potential, ±0.5 kcal/mol)

## OC(CCl)CBr

ion formed	atom	deprotonation enthalpy (kcal/mol)
[O-]C(CCl)CBr	O	357.1

## OCc1ccc(Br)o1

ion formed	atom	deprotonation enthalpy (kcal/mol)
[O-]Cc1ccc(Br)o1	O	365.4

## CC(=O)C(C)CCN(C)C

ion formed	atom	deprotonation enthalpy (kcal/mol)
[CH2-]C(=O)C(C)CCN(C)C	C	366.8
CC(=O)[C-](C)CCN(C)C	C	370.1